# Reaction energies (calculated, gas phase, 298.15 K, machine-learned potential, ±0.03 eV)

reaction	reaction enthalpy (eV)	ΔG (eV)
COC(O)Cc1ccc([N+](=O)[O-])cc1 → COC=Cc1ccc([N+](=O)[O-])cc1 + O	0.573	0.084
COC(O)Cc1ccc([N+](=O)[O-])cc1 + O[N+](=O)[O-] → COC(O)Cc1ccc([N+](=O)[O-])c([N+](=O)[O-])c1 + O	-0.827	-0.755
COC(O)Cc1ccc([N+](=O)[O-])cc1 + ClCl → COC(O)(Cl)Cc1ccc([N+](=O)[O-])cc1 + Cl	-1.419	-1.381
COC(O)Cc1ccc([N+](=O)[O-])cc1 + 3 [H][H] → COC(O)Cc1ccc(N)cc1 + 2 O	-4.732	-4.594